Calculated reaction thermochemistry (isolated molecules, 298.15 K, ±0.03 eV)

reaction	type	ΔH (eV)
C#Cn1ccc(=O)cc1 + ClCl (chlorine) → C#Cn1ccc(=O)c(Cl)c1 + Cl (hydrogen chloride)	chlorination of the aromatic ring	-1.142
C#Cn1ccc(=O)cc1 + O[N+](=O)[O-] (nitric acid) → C#Cn1ccc(=O)c([N+](=O)[O-])c1 + O (water)	nitration of the aromatic ring with nitric acid	-0.956